Bond lengths and angles, calculated (isolated molecules, atoms numbered as in the SMILES, hydrogens last):

**C[C@H]1O[C@]23CN(CN4CCCCC4)CC[C@H]2C[C@]13C(F)F**

| bond | length (Å) |
| --- | --- |
| C1-C2 | 1.508 |
| C2-O3 | 1.451 |
| O3-C4 | 1.443 |
| C4-C5 | 1.507 |
| C5-N6 | 1.456 |
| N6-C7 | 1.444 |
| C7-N8 | 1.445 |
| N8-C9 | 1.460 |
| C9-C10 | 1.519 |
| C10-C11 | 1.524 |
| C11-C12 | 1.524 |
| C12-C13 | 1.520 |
| N6-C14 | 1.462 |
| C14-C15 | 1.533 |
| C15-C16 | 1.519 |
| C16-C17 | 1.554 |
| C17-C18 | 1.548 |
| C18-C19 | 1.490 |
| C19-F20 | 1.365 |
| C19-F21 | 1.365 |
| C18-C2 | 1.536 |
| C16-C4 | 1.536 |
| C18-C4 | 1.557 |
| C13-N8 | 1.455 |
| C1-H22 | 1.090 |
| C1-H23 | 1.091 |
| C1-H24 | 1.089 |
| C2-H25 | 1.092 |
| C5-H26 | 1.088 |
| C5-H27 | 1.103 |
| C7-H28 | 1.103 |
| C7-H29 | 1.103 |
| C9-H30 | 1.088 |
| C9-H31 | 1.106 |
| C10-H32 | 1.092 |
| C10-H33 | 1.091 |
| C11-H34 | 1.091 |
| C11-H35 | 1.094 |
| C12-H36 | 1.091 |
| C12-H37 | 1.092 |
| C13-H38 | 1.091 |
| C13-H39 | 1.105 |
| C14-H40 | 1.092 |
| C14-H41 | 1.102 |
| C15-H42 | 1.090 |
| C15-H43 | 1.092 |
| C16-H44 | 1.089 |
| C17-H45 | 1.088 |
| C17-H46 | 1.088 |
| C19-H47 | 1.089 |

| angle | value (degrees) |
| --- | --- |
| C1-C2-O3 | 110.8 |
| C1-C2-C18 | 117.9 |
| O3-C2-C18 | 91.5 |
| C2-O3-C4 | 92.3 |
| O3-C4-C5 | 114.6 |
| O3-C4-C16 | 112.6 |
| O3-C4-C18 | 90.9 |
| C5-C4-C16 | 114.6 |
| C5-C4-C18 | 130.1 |
| C16-C4-C18 | 90.5 |
| C4-C5-N6 | 105.9 |
| C5-N6-C7 | 113.5 |
| C5-N6-C14 | 112.3 |
| C7-N6-C14 | 111.4 |

**C[C@H]1O[C@]23CN(CN4CCCCC4)CC[C@@H]2C[C@]13C(F)F**

| bond | length (Å) |
| --- | --- |
| C1-C2 | 1.509 |
| C2-O3 | 1.449 |
| O3-C4 | 1.466 |
| C4-C5 | 1.506 |
| C5-N6 | 1.471 |
| N6-C7 | 1.458 |
| C7-N8 | 1.446 |
| N8-C9 | 1.455 |
| C9-C10 | 1.520 |
| C10-C11 | 1.524 |
| C11-C12 | 1.524 |
| C12-C13 | 1.519 |
| N6-C14 | 1.464 |
| C14-C15 | 1.546 |
| C15-C16 | 1.509 |
| C16-C17 | 1.546 |
| C17-C18 | 1.564 |
| C18-C19 | 1.488 |
| C19-F20 | 1.364 |
| C19-F21 | 1.364 |
| C18-C2 | 1.522 |
| C16-C4 | 1.514 |
| C18-C4 | 1.569 |
| C13-N8 | 1.457 |
| C1-H22 | 1.090 |
| C1-H23 | 1.089 |
| C1-H24 | 1.091 |
| C2-H25 | 1.091 |
| C5-H26 | 1.088 |
| C5-H27 | 1.093 |
| C7-H28 | 1.103 |
| C7-H29 | 1.094 |
| C9-H30 | 1.091 |
| C9-H31 | 1.105 |
| C10-H32 | 1.091 |
| C10-H33 | 1.093 |
| C11-H34 | 1.094 |
| C11-H35 | 1.091 |
| C12-H36 | 1.092 |
| C12-H37 | 1.091 |
| C13-H38 | 1.106 |
| C13-H39 | 1.088 |
| C14-H40 | 1.095 |
| C14-H41 | 1.090 |
| C15-H42 | 1.091 |
| C15-H43 | 1.092 |
| C16-H44 | 1.096 |
| C17-H45 | 1.088 |
| C17-H46 | 1.087 |
| C19-H47 | 1.089 |

| angle | value (degrees) |
| --- | --- |
| C1-C2-O3 | 111.0 |
| C1-C2-C18 | 117.0 |
| O3-C2-C18 | 90.3 |
| C2-O3-C4 | 92.4 |
| O3-C4-C5 | 111.4 |
| O3-C4-C16 | 112.1 |
| O3-C4-C18 | 87.9 |
| C5-C4-C16 | 112.6 |
| C5-C4-C18 | 140.0 |
| C16-C4-C18 | 89.8 |
| C4-C5-N6 | 108.3 |
| C5-N6-C7 | 114.1 |
| C5-N6-C14 | 114.4 |
| C7-N6-C14 | 112.9 |

**C=C[C@H](CC)C[C@@H](C=C)c1ccco1**

| bond | length (Å) |
| --- | --- |
| C1=C2 | 1.332 |
| C2-C3 | 1.499 |
| C3-C4 | 1.532 |
| C4-C5 | 1.521 |
| C3-C6 | 1.531 |
| C6-C7 | 1.536 |
| C7-C8 | 1.504 |
| C8=C9 | 1.331 |
| C7-C10 | 1.492 |
| C10:C11 | 1.357 |
| C11:C12 | 1.434 |
| C12:C13 | 1.353 |
| C13:O14 | 1.362 |
| O14:C10 | 1.365 |
| C1-H15 | 1.083 |
| C1-H16 | 1.081 |
| C2-H17 | 1.088 |
| C3-H18 | 1.095 |
| C4-H19 | 1.092 |
| C4-H20 | 1.094 |
| C5-H21 | 1.089 |
| C5-H22 | 1.091 |
| C5-H23 | 1.089 |
| C6-H24 | 1.093 |
| C6-H25 | 1.093 |
| C7-H26 | 1.092 |
| C8-H27 | 1.085 |
| C9-H28 | 1.082 |
| C9-H29 | 1.080 |
| C11-H30 | 1.076 |
| C12-H31 | 1.075 |
| C13-H32 | 1.074 |

| angle | value (degrees) |
| --- | --- |
| C1-C2-C3 | 125.0 |
| C2-C3-C4 | 111.1 |
| C2-C3-C6 | 110.6 |
| C4-C3-C6 | 110.0 |
| C3-C4-C5 | 113.3 |
| C3-C6-C7 | 114.0 |
| C6-C7-C8 | 110.4 |
| C6-C7-C10 | 111.0 |
| C8-C7-C10 | 111.0 |
| C7-C8-C9 | 124.0 |
| C7-C10-C11 | 133.5 |
| C7-C10-O14 | 116.5 |
| C11-C10-O14 | 110.0 |
| C10-C11-C12 | 106.5 |